Computed conformers of Cc1ccc(/C=C\[C@H]2C[C@H]2C(F)(F)F)cc1 (gas phase, atoms numbered as in the SMILES, hydrogens last, ±0.4 kJ/mol):

| conformer | shape | ΔE (kJ/mol) |
| --- | --- | --- |
| 1 | C4-C5-C6-C7 41°; C6-C7-C8-C9 165°; C9-C10-C11-F12 26° | 0.00 |
| 2 | C4-C5-C6-C7 -144°; C6-C7-C8-C9 168°; C9-C10-C11-F12 148° | 0.00 |
| 3 | C4-C5-C6-C7 35°; C6-C7-C8-C9 50°; C9-C10-C11-F12 -95° | 6.10 |
| 4 | C4-C5-C6-C7 -144°; C6-C7-C8-C9 47°; C9-C10-C11-F12 146° | 6.21 |